Bond dissociation enthalpies, calculated (isolated molecules, 298.15 K, ±2 kJ/mol)

[N-]=[N+]=NCc1ccc(C(F)(F)F)cc1:

{"bond": "C-N", "radicals_formed": "[N]=[N+]=[N-] + [CH2]c1ccc(C(F)(F)F)cc1", "bond_dissociation_enthalpy_kj_per_mol": 246.4}
{"bond": "C-C", "radicals_formed": "[CH2]N=[N+]=[N-] + FC(F)(F)c1cc[c]cc1", "bond_dissociation_enthalpy_kj_per_mol": 393.0}
{"bond": "C-C", "radicals_formed": "[N-]=[N+]=NCc1cc[c]cc1 + F[C](F)F", "bond_dissociation_enthalpy_kj_per_mol": 461.3}
{"bond": "C-F", "radicals_formed": "[N-]=[N+]=NCc1ccc([C](F)F)cc1 + fluorine atom, [F]", "bond_dissociation_enthalpy_kj_per_mol": 496.9}
{"bond": "C-H", "radicals_formed": "[N-]=[N+]=N[CH]c1ccc(C(F)(F)F)cc1 + hydrogen atom, [H]", "bond_dissociation_enthalpy_kj_per_mol": 335.3}
{"bond": "C-H", "radicals_formed": "[N-]=[N+]=NCc1[c]cc(C(F)(F)F)cc1 + hydrogen atom, [H]", "bond_dissociation_enthalpy_kj_per_mol": 475.9}
{"bond": "C-H", "radicals_formed": "[N-]=[N+]=NCc1c[c]c(C(F)(F)F)cc1 + hydrogen atom, [H]", "bond_dissociation_enthalpy_kj_per_mol": 478.0}

[N-]=[N+]=CC(=O)Cc1ccccc1:

{"bond": "C-C", "radicals_formed": "[CH]=[N+]=[N-] + O=[C]Cc1ccccc1", "bond_dissociation_enthalpy_kj_per_mol": 375.9}
{"bond": "C-C", "radicals_formed": "[N-]=[N+]=C[C]=O + benzyl radical, [CH2]c1ccccc1", "bond_dissociation_enthalpy_kj_per_mol": 300.2}
{"bond": "C-C", "radicals_formed": "[CH2]C(=O)C=[N+]=[N-] + phenyl radical, [c]1ccccc1", "bond_dissociation_enthalpy_kj_per_mol": 409.7}
{"bond": "C-H", "radicals_formed": "[N-]=[N+]=[C]C(=O)Cc1ccccc1 + hydrogen atom, [H]", "bond_dissociation_enthalpy_kj_per_mol": 438.7}
{"bond": "C-H", "radicals_formed": "[N-]=[N+]=CC(=O)[CH]c1ccccc1 + hydrogen atom, [H]", "bond_dissociation_enthalpy_kj_per_mol": 359.4}
{"bond": "C-H", "radicals_formed": "[N-]=[N+]=CC(=O)Cc1[c]cccc1 + hydrogen atom, [H]", "bond_dissociation_enthalpy_kj_per_mol": 472.4}
{"bond": "C-H", "radicals_formed": "[N-]=[N+]=CC(=O)Cc1c[c]ccc1 + hydrogen atom, [H]", "bond_dissociation_enthalpy_kj_per_mol": 471.8}
{"bond": "C-H", "radicals_formed": "[N-]=[N+]=CC(=O)Cc1cc[c]cc1 + hydrogen atom, [H]", "bond_dissociation_enthalpy_kj_per_mol": 473.0}

C=Cc1ccc(SC)c(C=CC2(C(F)(F)F)SCCS2)c1:

{"bond": "C-C", "radicals_formed": "vinyl radical, [CH]=C + CSc1cc[c]cc1C=CC1(C(F)(F)F)SCCS1", "bond_dissociation_enthalpy_kj_per_mol": 486.7}
{"bond": "C-S", "radicals_formed": "C=Cc1cc[c]c(C=CC2(C(F)(F)F)SCCS2)c1 + C[S]", "bond_dissociation_enthalpy_kj_per_mol": 365.0}
{"bond": "C-S", "radicals_formed": "C=Cc1ccc([S])c(C=CC2(C(F)(F)F)SCCS2)c1 + methyl radical, [CH3]", "bond_dissociation_enthalpy_kj_per_mol": 277.3}
{"bond": "C-C", "radicals_formed": "C=Cc1c[c]c(SC)cc1 + [CH]=CC1(C(F)(F)F)SCCS1", "bond_dissociation_enthalpy_kj_per_mol": 490.0}
{"bond": "C-C", "radicals_formed": "[CH]=Cc1cc(C=C)ccc1SC + FC(F)(F)[C]1SCCS1", "bond_dissociation_enthalpy_kj_per_mol": 374.3}
{"bond": "C-C", "radicals_formed": "C=Cc1ccc(SC)c(C=C[C]2SCCS2)c1 + F[C](F)F", "bond_dissociation_enthalpy_kj_per_mol": 284.8}
{"bond": "C-F", "radicals_formed": "C=Cc1ccc(SC)c(C=CC2([C](F)F)SCCS2)c1 + fluorine atom, [F]", "bond_dissociation_enthalpy_kj_per_mol": 526.2}
{"bond": "C-H", "radicals_formed": "[CH]=Cc1ccc(SC)c(C=CC2(C(F)(F)F)SCCS2)c1 + hydrogen atom, [H]", "bond_dissociation_enthalpy_kj_per_mol": 464.3}
{"bond": "C-H", "radicals_formed": "C=[C]c1ccc(SC)c(C=CC2(C(F)(F)F)SCCS2)c1 + hydrogen atom, [H]", "bond_dissociation_enthalpy_kj_per_mol": 431.2}
{"bond": "C-H", "radicals_formed": "C=Cc1[c]cc(SC)c(C=CC2(C(F)(F)F)SCCS2)c1 + hydrogen atom, [H]", "bond_dissociation_enthalpy_kj_per_mol": 469.9}
{"bond": "C-H", "radicals_formed": "C=Cc1c[c]c(SC)c(C=CC2(C(F)(F)F)SCCS2)c1 + hydrogen atom, [H]", "bond_dissociation_enthalpy_kj_per_mol": 474.2}
{"bond": "C-H", "radicals_formed": "[CH2]Sc1ccc(C=C)cc1C=CC1(C(F)(F)F)SCCS1 + hydrogen atom, [H]", "bond_dissociation_enthalpy_kj_per_mol": 396.0}
{"bond": "C-H", "radicals_formed": "C=Cc1ccc(SC)c([C]=CC2(C(F)(F)F)SCCS2)c1 + hydrogen atom, [H]", "bond_dissociation_enthalpy_kj_per_mol": 428.4}
{"bond": "C-H", "radicals_formed": "C=Cc1ccc(SC)c(C=[C]C2(C(F)(F)F)SCCS2)c1 + hydrogen atom, [H]", "bond_dissociation_enthalpy_kj_per_mol": 453.8}
{"bond": "C-H", "radicals_formed": "C=Cc1ccc(SC)c(C=CC2(C(F)(F)F)S[CH]CS2)c1 + hydrogen atom, [H]", "bond_dissociation_enthalpy_kj_per_mol": 386.6}
{"bond": "C-H", "radicals_formed": "C=Cc1[c]c(C=CC2(C(F)(F)F)SCCS2)c(SC)cc1 + hydrogen atom, [H]", "bond_dissociation_enthalpy_kj_per_mol": 468.6}